Calculated conformers of CC(C)[C@H]1CN[C@@H]2CC[C@@H]21 (gas phase, atoms numbered as in the SMILES, hydrogens last, ±0.4 kJ/mol):

{"conformer": "1", "shape": "C1-C2-C4-C5 -54°", "energy_above_the_lowest_kj_per_mol": 0.00}
{"conformer": "2", "shape": "C1-C2-C4-C5 174°", "energy_above_the_lowest_kj_per_mol": 1.20}
{"conformer": "3", "shape": "C1-C2-C4-C5 -179°", "energy_above_the_lowest_kj_per_mol": 2.08}
{"conformer": "4", "shape": "C1-C2-C4-C5 -61°", "energy_above_the_lowest_kj_per_mol": 8.33}
{"conformer": "5", "shape": "C1-C2-C4-C5 -58°", "energy_above_the_lowest_kj_per_mol": 8.99}